# Effects of one substituent (calculated, isolated molecules, 298.15 K, machine-learned potential, ±0.5 kcal/mol)

## Bond dissociation enthalpy

substituent: molecule | product | bond dissociation enthalpy (kcal/mol)
4-pyridyl: O=C(O)CC(O)c1ccncc1 | O=C(O)C[CH]c1ccncc1 + [OH] | 86.1
chloro: O=C(O)CC(O)Cl | O=C(O)C[CH]Cl + [OH] | 98.2
hydroxy: O=C(O)CC(O)O | O=C(O)C[CH]O + [OH] | 99.3
propargyl: C#CCC(O)CC(=O)O | C#CC[CH]CC(=O)O + [OH] | 99.2
2-furyl: O=C(O)CC(O)c1ccco1 | O=C(O)C[CH]c1ccco1 + [OH] | 82.4
ethynyl: C#CC(O)CC(=O)O | C#C[CH]CC(=O)O + [OH] | 83.8
chloromethyl: O=C(O)CC(O)CCl | O=C(O)C[CH]CCl + [OH] | 95.7
H: O=C(O)CCO | [CH2]CC(=O)O + [OH] | 96.2
amino: NC(O)CC(=O)O | N[CH]CC(=O)O + [OH] | 95.1
hydroxymethyl: O=C(O)CC(O)CO | O=C(O)C[CH]CO + [OH] | 98.0
propynyl: CC#CC(O)CC(=O)O | CC#C[CH]CC(=O)O + [OH] | 84.0

substituent: molecule | product | bond dissociation enthalpy (kcal/mol)
silyl: C=CC(CC(C)=O)OC(=O)C[SiH3] | C=CC(CC(C)=O)OC(=O)[CH][SiH3] + [H] | 96.7
2-hydroxyethyl: C=CC(CC(C)=O)OC(=O)CCCO | C=CC(CC(C)=O)OC(=O)[CH]CCO + [H] | 95.5
dimethylamino: C=CC(CC(C)=O)OC(=O)CN(C)C | C=CC(CC(C)=O)OC(=O)[CH]N(C)C + [H] | 80.5
allyl: C=CCCC(=O)OC(C=C)CC(C)=O | C=CC[CH]C(=O)OC(C=C)CC(C)=O + [H] | 94.2
formyl: C=CC(CC(C)=O)OC(=O)CC=O | C=CC(CC(C)=O)OC(=O)[CH]C=O + [H] | 90.9
H: C=CC(CC(C)=O)OC(C)=O | [CH2]C(=O)OC(C=C)CC(C)=O + [H] | 98.9

## Imine formation with methylamine with CN

substituent: molecule | product | reaction enthalpy (kcal/mol)
methoxymethyl: COCCC(=O)CC(O)S | CN=C(CCOC)CC(O)S + O | 0.9
4-pyridyl: O=C(Cc1ccncc1)CC(O)S | CN=C(Cc1ccncc1)CC(O)S + O | -2.1
H: CC(=O)CC(O)S | CN=C(C)CC(O)S + O | 0.8
methoxy: COCC(=O)CC(O)S | CN=C(COC)CC(O)S + O | -0.8
bromo: O=C(CBr)CC(O)S | CN=C(CBr)CC(O)S + O | -3.0
hydroxy: O=C(CO)CC(O)S | CN=C(CO)CC(O)S + O | 0.2